# Bond strengths of N=CF (computed, gas phase, 298.15 K, from a machine-learned potential, ±1.5 kJ/mol)

bond: radicals formed | bond dissociation enthalpy (kJ/mol)
N-H: [N]=CF + [H] (hydrogen atom) | 421
C-H: N=[C]F + [H] (hydrogen atom) | 429
C-F: [CH]=N + [F] (fluorine atom) | 498